Relaxed molecules: calculated positions (Å); atoms in the order of the SMILES, hydrogens last

21
C6H8F3NO3
O 2.158 0.874 1.672
C 1.762 0.119 0.812
N 0.662 0.352 0.030
C 0.207 -0.630 -0.937
C -1.034 -1.381 -0.477
C -0.739 -2.283 0.692
O 0.348 -2.714 0.974
O -1.850 -2.581 1.389
C -0.088 1.559 0.254
C 0.216 2.634 -0.767
F 1.508 2.940 -0.809
F -0.144 2.260 -2.007
F -0.466 3.747 -0.477
H 2.244 -0.837 0.578
H 0.008 -0.140 -1.888
H 1.019 -1.339 -1.090
H -1.850 -0.711 -0.214
H -1.405 -2.014 -1.285
H -1.578 -3.181 2.095
H 0.183 1.952 1.232
H -1.161 1.373 0.221

Bonds of each atom but hydrogen, with their lengths:
O1: C2 1.211
C2: O1 1.211, N3 1.370, H14 1.096
N3: C2 1.370, C4 1.451, C9 1.439
C4: N3 1.451, C5 1.522, H15 1.088, H16 1.089
C5: C4 1.522, C6 1.506, H17 1.088, H18 1.091
C6: C5 1.506, O7 1.203, O8 1.345
O7: C6 1.203
O8: C6 1.345, H19 0.966
C9: N3 1.439, C10 1.513, H20 1.088, H21 1.090
C10: C9 1.513, F11 1.328, F12 1.344, F13 1.337
F11: C10 1.328
F12: C10 1.344
F13: C10 1.337

Double bonds: O1=C2, C6=O7

SMILES: O=CN(CCC(=O)O)CC(F)(F)F

---

18
C5H8BNO3
C -1.178 1.444 -2.716
C -0.191 1.106 -2.111
C 0.983 0.699 -1.346
C 0.618 0.437 0.110
C -0.343 -0.738 0.317
B -0.845 -0.997 1.807
O -0.110 -0.695 2.904
O -2.061 -1.565 2.050
N 1.806 0.161 0.964
O 2.860 0.104 0.382
H -2.036 1.746 -3.263
H 1.416 -0.202 -1.781
H 1.747 1.473 -1.404
H 0.184 1.335 0.560
H -1.195 -0.571 -0.345
H 0.146 -1.647 -0.053
H 0.758 -0.352 2.670
H -2.561 -1.739 1.256

Bonds of each atom but hydrogen, with their lengths:
C1: C2 1.206, H11 1.061
C2: C1 1.206, C3 1.459
C3: C2 1.459, C4 1.524, H12 1.090, H13 1.089
C4: C3 1.524, C5 1.532, N9 1.489, H14 1.094
C5: C4 1.532, B6 1.593, H15 1.092, H16 1.096
B6: C5 1.593, O7 1.355, O8 1.364
O7: B6 1.355, H17 0.962
O8: B6 1.364, H18 0.954
N9: C4 1.489, O10 1.205
O10: N9 1.205

Double bond: N9=O10
Triple bond: C1#C2

C4 [C@@H]: H14, C5, N9 clockwise seen from C3

SMILES: C#CC[C@@H](CB(O)O)N=O

---

15
C5H5NO4
O 2.259 -0.850 1.062
C 1.625 0.130 1.354
O 2.088 1.079 2.189
C 0.250 0.467 0.844
C -0.322 -0.642 0.001
C 0.068 -0.775 -1.473
C -1.122 -0.358 -1.206
N -2.372 0.104 -1.729
O -3.193 0.501 -0.913
O -2.516 0.071 -2.941
H 2.972 0.799 2.458
H 0.322 1.394 0.272
H -0.389 0.683 1.701
H -0.516 -1.564 0.543
H 0.849 -1.041 -2.159

Bonds of each atom but hydrogen, with their lengths:
O1: C2 1.203
C2: O1 1.203, O3 1.346, C4 1.505
O3: C2 1.346, H11 0.966
C4: C2 1.505, C5 1.506, H12 1.092, H13 1.091
C5: C4 1.506, C6 1.531, C7 1.476, H14 1.087
C6: C5 1.531, C7 1.289, H15 1.073
C7: C5 1.476, C6 1.289, N8 1.432
N8: C7 1.432, O9 1.224, O10 1.221
O9: N8 1.224
O10: N8 1.221

Double bonds: O1=C2, C6=C7, N8=O9

SMILES: O=C(O)C[C@@H]1C=C1[N+](=O)[O-]